Bonds broken and formed, calculated (isolated molecules, 298.15 K, bond dissociation enthalpies in kcal/mol, machine-learned potential, ±0.5 kcal/mol)

Clc1coc(C2CC2)n1 + chlorine (ClCl) -> chlorocyclopropane (ClC1CC1) + Clc1coc(Cl)n1; broken C-C in Clc1coc(C2CC2)n1 124.0, Cl-Cl in chlorine (ClCl) 57.8; formed C-Cl in chlorocyclopropane (ClC1CC1) 91.7, C-Cl in Clc1coc(Cl)n1 99.6; ΔH 181.8 - 191.3 = -9.5 kcal/mol